Calculated enthalpies of homolysis (isolated molecules, 298.15 K, some bonds left out, ±1.9 kJ/mol):

NC(=O)CC=CCBr

{"bond": "C-N", "radicals_formed": "[NH2] + O=[C]CC=CCBr", "enthalpy_of_homolysis_kj_per_mol": 417.3}
{"bond": "C-C", "radicals_formed": "N[C]=O + [CH2]C=CCBr", "enthalpy_of_homolysis_kj_per_mol": 302.8}
{"bond": "C-C", "radicals_formed": "[CH2]C(N)=O + [CH]=CCBr", "enthalpy_of_homolysis_kj_per_mol": 415.3}
{"bond": "C-C", "radicals_formed": "[CH]=CCC(N)=O + [CH2]Br", "enthalpy_of_homolysis_kj_per_mol": 428.1}
{"bond": "C-Br", "radicals_formed": "[CH2]C=CCC(N)=O + [Br]", "enthalpy_of_homolysis_kj_per_mol": 237.4}
{"bond": "N-H", "radicals_formed": "[NH]C(=O)CC=CCBr + [H]", "enthalpy_of_homolysis_kj_per_mol": 473.3}
{"bond": "C-H", "radicals_formed": "NC(=O)C[C]=CCBr + [H]", "enthalpy_of_homolysis_kj_per_mol": 456.3}
{"bond": "C-H", "radicals_formed": "NC(=O)CC=[C]CBr + [H]", "enthalpy_of_homolysis_kj_per_mol": 453.5}
{"bond": "C-H", "radicals_formed": "NC(=O)CC=C[CH]Br + [H]", "enthalpy_of_homolysis_kj_per_mol": 367.5}

NC(=O)CC=CCCO

{"bond": "C-N", "radicals_formed": "[NH2] + O=[C]CC=CCCO", "enthalpy_of_homolysis_kj_per_mol": 417.5}
{"bond": "C-C", "radicals_formed": "N[C]=O + [CH2]C=CCCO", "enthalpy_of_homolysis_kj_per_mol": 310.8}
{"bond": "C-C", "radicals_formed": "[CH2]C(N)=O + [CH]=CCCO", "enthalpy_of_homolysis_kj_per_mol": 415.4}
{"bond": "C-C", "radicals_formed": "[CH]=CCC(N)=O + [CH2]CO", "enthalpy_of_homolysis_kj_per_mol": 435.2}
{"bond": "C-C", "radicals_formed": "[CH2]C=CCC(N)=O + [CH2]O", "enthalpy_of_homolysis_kj_per_mol": 309.6}
{"bond": "C-O", "radicals_formed": "[CH2]CC=CCC(N)=O + [OH]", "enthalpy_of_homolysis_kj_per_mol": 403.5}
{"bond": "N-H", "radicals_formed": "[NH]C(=O)CC=CCCO + [H]", "enthalpy_of_homolysis_kj_per_mol": 471.2}
{"bond": "C-H", "radicals_formed": "NC(=O)[CH]C=CCCO + [H]", "enthalpy_of_homolysis_kj_per_mol": 353.2}
{"bond": "C-H", "radicals_formed": "NC(=O)C[C]=CCCO + [H]", "enthalpy_of_homolysis_kj_per_mol": 456.3}
{"bond": "C-H", "radicals_formed": "NC(=O)CC=[C]CCO + [H]", "enthalpy_of_homolysis_kj_per_mol": 453.6}
{"bond": "C-H", "radicals_formed": "NC(=O)CC=C[CH]CO + [H]", "enthalpy_of_homolysis_kj_per_mol": 374.2}
{"bond": "C-H", "radicals_formed": "NC(=O)CC=CC[CH]O + [H]", "enthalpy_of_homolysis_kj_per_mol": 401.3}
{"bond": "O-H", "radicals_formed": "NC(=O)CC=CCC[O] + [H]", "enthalpy_of_homolysis_kj_per_mol": 443.2}

NCC=CCON=O

{"bond": "C-N", "radicals_formed": "[NH2] + [CH2]C=CCON=O", "enthalpy_of_homolysis_kj_per_mol": 297.4}
{"bond": "C-C", "radicals_formed": "[CH2]N + [CH]=CCON=O", "enthalpy_of_homolysis_kj_per_mol": 395.1}
{"bond": "C-C", "radicals_formed": "[CH]=CCN + [CH2]ON=O", "enthalpy_of_homolysis_kj_per_mol": 412.9}
{"bond": "C-O", "radicals_formed": "[CH2]C=CCN + [O]N=O", "enthalpy_of_homolysis_kj_per_mol": 187.6}
{"bond": "N-O", "radicals_formed": "NCC=CC[O] + [N]=O", "enthalpy_of_homolysis_kj_per_mol": 174.4}
{"bond": "N-H", "radicals_formed": "[NH]CC=CCON=O + [H]", "enthalpy_of_homolysis_kj_per_mol": 419.7}
{"bond": "C-H", "radicals_formed": "N[CH]C=CCON=O + [H]", "enthalpy_of_homolysis_kj_per_mol": 325.5}
{"bond": "C-H", "radicals_formed": "NC[C]=CCON=O + [H]", "enthalpy_of_homolysis_kj_per_mol": 453.8}
{"bond": "C-H", "radicals_formed": "NCC=[C]CON=O + [H]", "enthalpy_of_homolysis_kj_per_mol": 459.9}
{"bond": "C-H", "radicals_formed": "NCC=C[CH]ON=O + [H]", "enthalpy_of_homolysis_kj_per_mol": 345.6}